# Reaction enthalpies from bond strengths, calculated (isolated molecules, 298.15 K, bond dissociation enthalpies in kcal/mol, machine-learned potential, ±0.5 kcal/mol)

NCNCBr + [H][H] -> CN + NCBr; broken C-N in NCNCBr 83.6, H-H in [H][H] 104.1; formed C-H in CN 92.7, N-H in NCBr 104.2; ΔH 187.7 - 196.9 = -9.2 kcal/mol

CCCSCCC + O -> CO + CCCSCC; broken C-C in CCCSCCC 88.5, O-H in O 118.6; formed C-O in CO 91.8, C-H in CCCSCC 100.4; ΔH 207.1 - 192.2 = 14.9 kcal/mol

C=CCCN + OO -> C=CC(O)CN + O; broken C-H in C=CCCN 86.6, O-O in OO 50.1; formed C-O in C=CC(O)CN 84.5, H-O in O 118.6; ΔH 136.7 - 203.1 = -66.4 kcal/mol

O=C(O)C1CCCCS1 + Cl -> ClC1CCCCS1 + O=CO; broken C-C in O=C(O)C1CCCCS1 83.2, Cl-H in Cl 103.0; formed C-Cl in ClC1CCCCS1 78.2, C-H in O=CO 98.4; ΔH 186.2 - 176.6 = 9.6 kcal/mol

NCNC(=O)C(N)CO + N -> NCO + NCNC(=O)CN; broken C-C in NCNC(=O)C(N)CO 77.5, N-H in N 107.2; formed C-N in NCO 88.1, C-H in NCNC(=O)CN 87.0; ΔH 184.7 - 175.1 = 9.6 kcal/mol

CCC1OC1C(F)F + Cl -> FC(F)Cl + CCC1CO1; broken C-C in CCC1OC1C(F)F 98.8, Cl-H in Cl 103.0; formed C-Cl in FC(F)Cl 86.2, C-H in CCC1CO1 103.6; ΔH 201.8 - 189.8 = 12.0 kcal/mol